# Bond dissociation enthalpies, computed (isolated molecules, 298.15 K, some bonds left out, machine-learned potential, ±1.9 kJ/mol)

## CCn1cnnc1

{"bond": "C-C", "radicals_formed": "[CH3] (methyl radical) + [CH2]n1cnnc1", "bond_dissociation_enthalpy_kj_per_mol": 358}
{"bond": "C-N", "radicals_formed": "[CH2]C (ethyl radical) + C1=NN=C[N]1", "bond_dissociation_enthalpy_kj_per_mol": 371}
{"bond": "C-H", "radicals_formed": "C[CH]n1cnnc1 + [H] (hydrogen atom)", "bond_dissociation_enthalpy_kj_per_mol": 393}
{"bond": "C-H", "radicals_formed": "[CH2]Cn1cnnc1 + [H] (hydrogen atom)", "bond_dissociation_enthalpy_kj_per_mol": 429}
{"bond": "C-H", "radicals_formed": "CCn1[c]nnc1 + [H] (hydrogen atom)", "bond_dissociation_enthalpy_kj_per_mol": 495}

## NCCCC(N)=O

{"bond": "C-C", "radicals_formed": "[CH2]N + [CH2]CC(N)=O", "bond_dissociation_enthalpy_kj_per_mol": 352}
{"bond": "C-N", "radicals_formed": "[NH2] (amino radical) + [CH2]CCC(N)=O", "bond_dissociation_enthalpy_kj_per_mol": 366}
{"bond": "C-C", "radicals_formed": "[CH2]CN + [CH2]C(N)=O", "bond_dissociation_enthalpy_kj_per_mol": 370}
{"bond": "C-C", "radicals_formed": "[CH2]CCN + N[C]=O", "bond_dissociation_enthalpy_kj_per_mol": 373}
{"bond": "C-H", "radicals_formed": "N[CH]CCC(N)=O + [H] (hydrogen atom)", "bond_dissociation_enthalpy_kj_per_mol": 389}
{"bond": "C-H", "radicals_formed": "NCC[CH]C(N)=O + [H] (hydrogen atom)", "bond_dissociation_enthalpy_kj_per_mol": 400}
{"bond": "C-H", "radicals_formed": "NC[CH]CC(N)=O + [H] (hydrogen atom)", "bond_dissociation_enthalpy_kj_per_mol": 411}
{"bond": "C-N", "radicals_formed": "NCCC[C]=O + [NH2] (amino radical)", "bond_dissociation_enthalpy_kj_per_mol": 417}
{"bond": "N-H", "radicals_formed": "[NH]CCCC(N)=O + [H] (hydrogen atom)", "bond_dissociation_enthalpy_kj_per_mol": 419}
{"bond": "N-H", "radicals_formed": "[NH]C(=O)CCCN + [H] (hydrogen atom)", "bond_dissociation_enthalpy_kj_per_mol": 474}

## COc1c[nH]c(S)n1

{"bond": "C-O", "radicals_formed": "[CH3] (methyl radical) + [O]c1c[nH]c(S)n1", "bond_dissociation_enthalpy_kj_per_mol": 241}
{"bond": "S-H", "radicals_formed": "COc1c[nH]c([S])n1 + [H] (hydrogen atom)", "bond_dissociation_enthalpy_kj_per_mol": 297}
{"bond": "N-H", "radicals_formed": "COC1=C[N]C(S)=N1 + [H] (hydrogen atom)", "bond_dissociation_enthalpy_kj_per_mol": 326}
{"bond": "C-S", "radicals_formed": "COc1c[nH][c]n1 + [SH] (sulfanyl radical)", "bond_dissociation_enthalpy_kj_per_mol": 386}
{"bond": "C-O", "radicals_formed": "C[O] (methoxy radical) + Sc1n[c]c[nH]1", "bond_dissociation_enthalpy_kj_per_mol": 448}
{"bond": "C-H", "radicals_formed": "COc1[c][nH]c(S)n1 + [H] (hydrogen atom)", "bond_dissociation_enthalpy_kj_per_mol": 481}

## C=Cc1coc(S)n1

{"bond": "S-H", "radicals_formed": "C=Cc1coc([S])n1 + [H] (hydrogen atom)", "bond_dissociation_enthalpy_kj_per_mol": 334}
{"bond": "C-S", "radicals_formed": "C=Cc1co[c]n1 + [SH] (sulfanyl radical)", "bond_dissociation_enthalpy_kj_per_mol": 392}
{"bond": "C-H", "radicals_formed": "C=[C]c1coc(S)n1 + [H] (hydrogen atom)", "bond_dissociation_enthalpy_kj_per_mol": 462}
{"bond": "C-H", "radicals_formed": "[CH]=Cc1coc(S)n1 + [H] (hydrogen atom)", "bond_dissociation_enthalpy_kj_per_mol": 472}
{"bond": "C-H", "radicals_formed": "C=Cc1[c]oc(S)n1 + [H] (hydrogen atom)", "bond_dissociation_enthalpy_kj_per_mol": 510}
{"bond": "C-C", "radicals_formed": "[CH]=C (vinyl radical) + Sc1n[c]co1", "bond_dissociation_enthalpy_kj_per_mol": 522}